Geometry and vibrations, calculated (isolated molecules, Å, at the energy minimum)

O=S(=O)(Nc1conc1S(=O)(=O)NC1CC1)c1ccccn1, C11H12N4O5S2:

34
C11H12N4O5S2
O -0.399 -3.830 -1.101
S -0.048 -3.087 0.059
O 0.730 -3.661 1.108
N 0.740 -1.749 -0.477
C 1.090 -0.779 0.471
C 1.820 -0.905 1.609
O 1.920 0.288 2.225
N 1.256 1.243 1.483
C 0.750 0.601 0.461
S -0.182 1.474 -0.759
O -1.440 1.850 -0.215
O -0.079 0.652 -1.921
N 0.631 2.854 -1.016
C 2.030 2.810 -1.357
C 2.507 3.816 -2.364
C 2.393 2.369 -2.742
C -1.532 -2.439 0.806
C -2.171 -3.154 1.808
C -3.340 -2.608 2.322
C -3.788 -1.390 1.826
C -3.053 -0.754 0.831
N -1.936 -1.274 0.317
H 0.294 -1.348 -1.297
H 2.290 -1.745 2.088
H 0.373 3.547 -0.326
H 2.698 2.550 -0.546
H 3.488 4.237 -2.211
H 1.763 4.490 -2.759
H 1.577 2.080 -3.383
H 3.298 1.792 -2.849
H -1.760 -4.086 2.166
H -3.885 -3.120 3.101
H -4.687 -0.930 2.208
H -3.347 0.208 0.436

Harmonic vibrations (cm^-1): 21, 30, 40, 48, 57, 72, 101, 125, 144, 154, 172, 188, 236, 255, 282, 308, 322, 336, 360, 381, 393, 407, 412, 471, 503, 516, 550, 573, 582, 600, 610, 625, 649, 680, 710, 751, 758, 772, 784, 815, 827, 837, 854, 906, 915, 917, 935, 953, 993, 997, 1010, 1020, 1028, 1061, 1064, 1088, 1110, 1137, 1143, 1145, 1156, 1167, 1191, 1204, 1212, 1218, 1254, 1282, 1298, 1321, 1340, 1382, 1411, 1419, 1446, 1456, 1464, 1470, 1491, 1506, 1514, 1615, 1629, 1655, 3153, 3159, 3168, 3194, 3201, 3216, 3222, 3251, 3265, 3294, 3499, 3559
Zero-point energy: 646.1 kJ/mol
Entropy at 298.15 K (vibrations below 60 cm^-1 counted as 60): 603.6 J/(mol K)
Rotational constants (GHz): 0.450, 0.180, 0.163

O=C(OC1CC1)c1cccc(B(O)O)c1, C10H11BO4:

26
C10H11BO4
O -2.817 -0.087 -0.632
C -1.665 0.156 -0.378
O -1.264 1.290 0.234
C -2.311 2.162 0.606
C -1.918 3.212 1.580
C -2.813 2.067 2.005
C -0.524 -0.740 -0.701
C -0.805 -1.929 -1.372
C 0.224 -2.806 -1.686
C 1.531 -2.496 -1.326
C 1.833 -1.307 -0.654
B 3.300 -0.965 -0.250
O 4.278 -1.865 -0.573
O 3.528 0.212 0.405
C 0.787 -0.432 -0.348
H -3.001 2.380 -0.193
H -0.897 3.189 1.926
H -2.351 4.193 1.466
H -2.367 1.305 2.626
H -3.860 2.259 2.180
H -1.830 -2.147 -1.636
H 0.008 -3.728 -2.206
H 2.333 -3.181 -1.567
H 5.165 -1.619 -0.311
H 4.440 0.384 0.637
H 0.997 0.493 0.170

Harmonic vibrations (cm^-1): 26, 44, 61, 67, 82, 134, 154, 186, 248, 311, 320, 385, 406, 413, 420, 432, 463, 513, 550, 551, 664, 672, 715, 754, 766, 770, 826, 840, 850, 886, 952, 956, 974, 977, 1010, 1015, 1016, 1019, 1052, 1073, 1103, 1117, 1125, 1153, 1187, 1192, 1198, 1244, 1293, 1320, 1344, 1388, 1401, 1409, 1458, 1462, 1513, 1523, 1632, 1651, 1780, 3154, 3158, 3185, 3199, 3208, 3212, 3216, 3244, 3257, 3880, 3884
Zero-point energy: 530.2 kJ/mol
Entropy at 298.15 K (vibrations below 60 cm^-1 counted as 60): 498.3 J/(mol K)
Rotational constants (GHz): 1.021, 0.326, 0.253